**Enthalpies of homolysis, calculated (gas phase, 298.15 K, from a machine-learned potential, ±0.6 kcal/mol)**

**FC(F)(F)c1ncccc1Cl**

bond,radicals formed,enthalpy of homolysis (kcal/mol)
C-F,fluorine atom ([F]) + F[C](F)c1ncccc1Cl,118.5
C-H,FC(F)(F)c1ncc[c]c1Cl + hydrogen atom ([H]),114.5
C-H,FC(F)(F)c1nc[c]cc1Cl + hydrogen atom ([H]),113.8
C-H,FC(F)(F)c1n[c]ccc1Cl + hydrogen atom ([H]),108.9
C-C,F[C](F)F + Clc1[c]nccc1,101.5
C-Cl,FC(F)(F)c1[c]cccn1 + chlorine atom ([Cl]),93.7

**2-fluoromethylpyridine (FCc1ccccn1)**

bond,radicals formed,enthalpy of homolysis (kcal/mol)
C-H,FCc1[c]cccn1 + hydrogen atom ([H]),114.4
C-H,FCc1cc[c]cn1 + hydrogen atom ([H]),113.7
C-H,FCc1c[c]ccn1 + hydrogen atom ([H]),112.1
C-H,FCc1ccc[c]n1 + hydrogen atom ([H]),107.6
C-F,fluorine atom ([F]) + [CH2]c1ccccn1,101.0
C-C,[CH2]F + [c]1ccccn1,100.5
C-H,F[CH]c1ccccn1 + hydrogen atom ([H]),88.8

**FCc1cccnc1-c1ccccc1**

bond,radicals formed,enthalpy of homolysis (kcal/mol)
C-H,FCc1cccnc1-c1[c]cccc1 + hydrogen atom ([H]),113.9
C-H,FCc1c[c]cnc1-c1ccccc1 + hydrogen atom ([H]),113.7
C-H,FCc1cccnc1-c1cc[c]cc1 + hydrogen atom ([H]),112.8
C-H,FCc1cccnc1-c1c[c]ccc1 + hydrogen atom ([H]),112.6
C-H,FCc1[c]ccnc1-c1ccccc1 + hydrogen atom ([H]),112.2
C-C,FCc1[c]nccc1 + phenyl radical ([c]1ccccc1),112.1
C-H,FCc1cc[c]nc1-c1ccccc1 + hydrogen atom ([H]),107.0
C-C,[CH2]F + [c]1cccnc1-c1ccccc1,100.8
C-F,fluorine atom ([F]) + [CH2]c1cccnc1-c1ccccc1,99.5
C-H,F[CH]c1cccnc1-c1ccccc1 + hydrogen atom ([H]),87.7

**FCc1ncccc1-c1ccncc1**

bond,radicals formed,enthalpy of homolysis (kcal/mol)
C-C,FCc1[c]cccn1 + [c]1ccncc1,116.4
C-H,FCc1nc[c]cc1-c1ccncc1 + hydrogen atom ([H]),113.5
C-H,FCc1ncccc1-c1[c]cncc1 + hydrogen atom ([H]),113.3
C-H,FCc1ncc[c]c1-c1ccncc1 + hydrogen atom ([H]),112.6
C-H,FCc1n[c]ccc1-c1ccncc1 + hydrogen atom ([H]),107.8
C-H,FCc1ncccc1-c1c[c]ncc1 + hydrogen atom ([H]),107.4
C-F,fluorine atom ([F]) + [CH2]c1ncccc1-c1ccncc1,99.4
C-C,[CH2]F + [c]1ncccc1-c1ccncc1,97.4
C-H,F[CH]c1ncccc1-c1ccncc1 + hydrogen atom ([H]),90.5